# Heats of reaction (computed, isolated molecules, 298.15 K, ±3 kJ/mol)

reaction: type, reaction enthalpy (kJ/mol), Gibbs energy of reaction (kJ/mol)
C#CCCNOC(C)=O + ClCl -> C#CC(Cl)CNOC(C)=O + Cl: chlorination of a saturated carbon, -107, -104
C=C(C)CNOC(C)=O + O -> CC(=O)ONCC(C)(C)O: addition of water to the C=C bond, -58, -10
C=CCCNOC(C)=O + Br -> CC(=O)ONCCC(C)Br: addition of hydrogen bromide to the C=C bond, -84, -35
C=CCNOC(C)=O + C -> C=C + CCNOC(C)=O: exchange of groups with methane, 20, 14
CC#CCNOC(C)=O + ClCl -> CC#CCNOC(=O)CCl + Cl: chlorination of a saturated carbon, -91, -86
CC(=O)CCNOC(C)=O + NO -> CC(=O)ONCCC(C)=NO + O: oxime formation, -42, -41